Computed bond strengths (isolated molecules, 298.15 K, machine-learned potential, ±2 kJ/mol)

CN(C)CN(C)C=CC1CO1:

bond: radicals formed; bond dissociation enthalpy (kJ/mol)
C-N: methyl radical ([CH3]) + C[N]CN(C)C=CC1CO1; 333.8
C-N: C[N]C + [CH2]N(C)C=CC1CO1; 307.4
C-N: [CH2]N(C)C + C[N]C=CC1CO1; 265.2
C-N: CN(C)C[N]C=CC1CO1 + methyl radical ([CH3]); 291.3
C-N: C[N]CN(C)C + [CH]=CC1CO1; 408.5
C-C: [CH]=CN(C)CN(C)C + [CH]1CO1; 457.2
C-H: [CH2]N(C)CN(C)C=CC1CO1 + hydrogen atom ([H]); 384.8
C-H: CN(C)[CH]N(C)C=CC1CO1 + hydrogen atom ([H]); 385.5
C-H: [CH2]N(C=CC1CO1)CN(C)C + hydrogen atom ([H]); 385.2
C-H: CN(C)CN(C)[C]=CC1CO1 + hydrogen atom ([H]); 447.9
C-H: CN(C)CN(C)C=[C]C1CO1 + hydrogen atom ([H]); 466.1
C-H: CN(C)CN(C)C=C[C]1CO1 + hydrogen atom ([H]); 395.1
C-H: CN(C)CN(C)C=CC1[CH]O1 + hydrogen atom ([H]); 431.2

CN(C)CN(C)C=CCO:

C-N: methyl radical ([CH3]) + C[N]CN(C)C=CCO; 332.9
C-N: C[N]C + [CH2]N(C)C=CCO; 307.1
C-N: [CH2]N(C)C + C[N]C=CCO; 271.5
C-N: CN(C)C[N]C=CCO + methyl radical ([CH3]); 296.9
C-N: C[N]CN(C)C + [CH]=CCO; 407.8
C-C: [CH]=CN(C)CN(C)C + [CH2]O; 417.6
C-O: [CH2]C=CN(C)CN(C)C + hydroxyl radical ([OH]); 329.9
C-H: [CH2]N(C)CN(C)C=CCO + hydrogen atom ([H]); 387.2
C-H: CN(C)[CH]N(C)C=CCO + hydrogen atom ([H]); 382.3
C-H: [CH2]N(C=CCO)CN(C)C + hydrogen atom ([H]); 385.3
C-H: CN(C)CN(C)[C]=CCO + hydrogen atom ([H]); 449.5
C-H: CN(C)CN(C)C=[C]CO + hydrogen atom ([H]); 465.6
C-H: CN(C)CN(C)C=C[CH]O + hydrogen atom ([H]); 344.5
O-H: CN(C)CN(C)C=CC[O] + hydrogen atom ([H]); 443.6

CN(C=CC(=O)O)CC(C)(C)C:

C-N: methyl radical ([CH3]) + CC(C)(C)C[N]C=CC(=O)O; 304.2
C-N: C[N]CC(C)(C)C + [CH]=CC(=O)O; 428.1
C-C: [CH]=CN(C)CC(C)(C)C + O=[C]O; 472.6
C-O: CN(C=C[C]=O)CC(C)(C)C + hydroxyl radical ([OH]); 449.8
C-N: C[N]C=CC(=O)O + [CH2]C(C)(C)C; 313.9
C-C: [CH2]N(C)C=CC(=O)O + tert-butyl radical (C[C](C)C); 328.5
C-C: C[C](C)CN(C)C=CC(=O)O + methyl radical ([CH3]); 364.1
C-H: [CH2]N(C=CC(=O)O)CC(C)(C)C + hydrogen atom ([H]); 382.4
C-H: CN([C]=CC(=O)O)CC(C)(C)C + hydrogen atom ([H]); 447.1
C-H: CN(C=[C]C(=O)O)CC(C)(C)C + hydrogen atom ([H]); 481.0
O-H: CN(C=CC([O])=O)CC(C)(C)C + hydrogen atom ([H]); 453.6
C-H: CN([CH]C(C)(C)C)C=CC(=O)O + hydrogen atom ([H]); 395.5
C-H: [CH2]C(C)(C)CN(C)C=CC(=O)O + hydrogen atom ([H]); 428.2